# Geometry of CSCNC(=O)Cc1ccccc1, C10H13NOS, calculated (gas phase, Å, at the energy minimum)

Rotational constants (GHz): 1.149, 0.399, 0.352

26
CSCNC(=O)Cc1ccccc1
H 3.073 2.375 2.439
H -3.166 -1.279 -0.243
H -2.995 -0.595 1.388
C 0.906 1.172 -0.548
H -0.879 -4.395 0.023
C -1.182 -0.149 -1.268
C 0.689 2.423 0.030
O -1.894 -0.655 -2.117
H -0.357 1.518 -2.249
C 1.919 0.362 -0.031
H -1.998 -3.476 -1.010
H -0.093 3.060 -0.363
H 2.099 -0.610 -0.472
C 2.696 0.791 1.040
H -0.396 -2.817 -0.619
N -1.420 -0.261 0.065
C -1.232 -3.402 -0.243
C -2.475 -1.097 0.574
H -0.724 0.083 0.706
C 1.465 2.856 1.100
H 0.600 0.060 -2.361
H 1.286 3.830 1.534
C 2.469 2.040 1.608
S -1.901 -2.669 1.260
C 0.034 0.682 -1.668
H 3.476 0.152 1.428